Calculated positions (nm) and forces (kJ/mol/nm, ±9), distorted molecules. Atoms in the order of the SMILES, hydrogens last

C=C/C=C(\C(=O)C(F)(F)F)[S@@](C)=O:

Energy above the relaxed shape: 27.7 kJ/mol

atom x y z Fx Fy Fz
C1 -0.0789 -0.3026 -0.0974 10 -9 6
C2 -0.0867 -0.1693 -0.0849 -24 14 -6
C3 0.0272 -0.0958 -0.0342 19 11 10
C4 0.0479 0.0357 -0.0120 -87 -64 -43
C5 -0.0325 0.1559 -0.0356 -87 499 -35
O6 0.0067 0.2654 -0.0013 42 -101 16
C7 -0.1695 0.1490 -0.1066 -1137 1918 -504
F8 -0.1595 0.0876 -0.2247 -171 540 346
F9 -0.2227 0.2820 -0.1289 1274 -3374 525
F10 -0.2573 0.0811 -0.0317 155 555 -317
S11 0.2143 0.0756 0.0505 21 22 9
C12 0.1646 0.1179 0.2182 12 -8 21
O13 0.2849 -0.0542 0.0614 -13 5 -9
H14 0.0113 -0.3559 -0.0706 -3 4 -2
H15 -0.1622 -0.3603 -0.1345 -9 -5 -3
H16 -0.1778 -0.1187 -0.1119 10 -13 0
H17 0.1134 -0.1570 -0.0075 4 -2 3
H18 0.1003 0.2053 0.2164 -9 12 -1
H19 0.2567 0.1394 0.2720 -4 0 -11
H20 0.1150 0.0313 0.2613 -3 -5 -4

Bond to hydrogen, length, relaxed length, force on H away from its neighbour:
C1–H14 0.1081 0.1081 -5
C1–H15 0.1079 0.1079 11
C2–H16 0.1077 0.1077 -15
C3–H17 0.1090 0.1090 5
C12–H18 0.1085 0.1085 15
C12–H19 0.1088 0.1088 -9
C12–H20 0.1087 0.1087 4

[N-]=[N+]=CCO:

Energy above the relaxed shape: 222.5 kJ/mol

atom x y z Fx Fy Fz
N1 0.0783 0.2575 -0.0152 -1962 -4019 -996
N2 0.0262 0.1544 -0.0401 1384 3278 912
C3 -0.0353 0.0381 -0.0683 5936 4160 4454
C4 0.0165 -0.0715 -0.0094 4113 -5426 5081
O5 -0.0671 -0.1268 0.1195 3117 -4967 -5021
H6 -0.1012 0.0525 -0.1302 -6751 703 -6132
H7 0.0361 -0.1585 -0.0697 -940 -433 -350
H8 0.1317 -0.0636 0.0344 -2878 596 -863
H9 -0.0882 -0.0487 0.1493 -2018 6109 2914

Bond to hydrogen, length, relaxed length, force on H away from its neighbour:
C3–H6 0.0916 0.1075 9116
C4–H7 0.1077 0.1088 375
C4–H8 0.1235 0.1093 -2953
O5–H9 0.0862 0.0960 7035

C=CC[C@@H]1CC[C@H]1O:

Energy above the relaxed shape: 130.3 kJ/mol

atom x y z Fx Fy Fz
C1 -0.1323 0.1977 0.2324 1516 -872 -697
C2 -0.0774 0.1666 0.1136 -1049 568 -1109
C3 0.0422 0.0820 0.0924 1978 30 169
C4 0.0245 -0.0389 0.0043 -2249 -3560 631
C5 0.1401 -0.1457 -0.0310 165 5988 -3583
C6 0.0712 -0.1721 -0.1717 -1938 3564 3346
C7 -0.0104 -0.0263 -0.1479 572 -1224 1253
O8 -0.1479 -0.0070 -0.1821 3364 3159 -1589
H9 -0.2202 0.2549 0.2411 -772 597 73
H10 -0.0815 0.1641 0.3224 -253 13 -7
H11 -0.1220 0.2025 0.0165 152 -282 1193
H12 0.0827 0.0503 0.1900 -104 33 -239
H13 0.1251 0.1385 0.0429 -527 86 420
H14 -0.0597 -0.1079 0.0563 1315 1402 -1197
H15 0.1628 -0.2257 0.0238 530 -2814 2396
H16 0.2348 -0.0775 -0.0436 -1325 -1487 25
H17 -0.0056 -0.2437 -0.1571 -398 -1049 -350
H18 0.1236 -0.1713 -0.2596 1319 -569 -1904
H19 0.0448 0.0591 -0.1862 18 -97 -421
H20 -0.1927 -0.0774 -0.1513 -2311 -3490 1590

Bond to hydrogen, length, relaxed length, force on H away from its neighbour:
C1–H9 0.1052 0.1080 975
C1–H10 0.1087 0.1082 -128
C2–H11 0.1127 0.1085 -1178
C3–H12 0.1103 0.1092 -259
C3–H13 0.1119 0.1095 -533
C4–H14 0.1206 0.1094 -2236
C5–H15 0.0996 0.1087 3700
C5–H16 0.1174 0.1090 -1936
C6–H17 0.1060 0.1091 949
C6–H18 0.1023 0.1087 2306
C7–H19 0.1087 0.1091 81
O8–H20 0.0889 0.0959 4477

O=[N+]([O-])[C@H]1CC[C@@H](c2ccc(F)cc2)CC1:

Energy above the relaxed shape: 777.3 kJ/mol

atom x y z Fx Fy Fz
O1 0.1145 -0.1026 -0.4734 -988 -608 6135
N2 0.0855 -0.0969 -0.3327 756 884 -2225
O3 0.1022 -0.1804 -0.2382 -164 1932 -3794
C4 0.0214 0.0520 -0.2872 -380 -2569 -1212
C5 -0.1147 0.0128 -0.2316 2086 -3455 -435
C6 -0.0994 -0.0426 -0.0789 -7136 8152 -1524
C7 -0.0344 0.0621 0.0153 2260 2194 -8584
C8 -0.0339 0.0234 0.1437 3583 -7562 5279
C9 0.0277 -0.1114 0.2001 -1531 4900 -7017
C10 0.0203 -0.1516 0.3207 -67 -2302 4233
C11 -0.0342 -0.0694 0.4162 -2473 4357 -882
F12 -0.0433 -0.1087 0.5382 218 -999 2346
C13 -0.0943 0.0609 0.3825 2837 -4516 1578
C14 -0.0865 0.0817 0.2454 -2698 6602 3224
C15 0.1130 0.0823 -0.0623 2037 -6884 9606
C16 0.1188 0.1121 -0.1932 -1514 6021 -3664
H17 0.0090 0.1127 -0.3786 464 -772 174
H18 -0.1549 0.1050 -0.2337 -2326 2862 475
H19 -0.1685 -0.0531 -0.3171 1000 1154 2390
H20 -0.2156 -0.0372 -0.0499 2157 -664 -216
H21 -0.0731 -0.1338 -0.0799 2435 -6117 476
H22 -0.0722 0.1692 -0.0007 -394 -1525 341
H23 0.0639 -0.1687 0.1230 1052 -1605 -1356
H24 0.0498 -0.2532 0.3471 147 356 122
H25 -0.1114 0.1339 0.4655 -332 -685 -1248
H26 -0.1194 0.1845 0.2319 -470 247 -822
H27 0.1697 -0.0318 -0.0549 -1556 2310 339
H28 0.1790 0.1356 0.0135 -680 4 -1382
H29 0.0866 0.2366 -0.1662 789 -2400 -2409
H30 0.2136 0.0998 -0.2408 886 688 52

Bond to hydrogen, length, relaxed length, force on H away from its neighbour:
C4–H17 0.1104 0.1086 -621
C5–H18 0.1006 0.1094 3542
C5–H19 0.1206 0.1091 -2771
C6–H20 0.1199 0.1091 -2173
C6–H21 0.0949 0.1090 6547
C7–H22 0.1147 0.1096 -1342
C9–H23 0.1027 0.1082 2285
C10–H24 0.1090 0.1081 -262
C13–H25 0.1118 0.1080 -1322
C14–H26 0.1088 0.1083 478
C15–H27 0.1276 0.1091 -2737
C15–H28 0.1138 0.1091 -1313
C16–H29 0.1314 0.1094 -2962
C16–H30 0.1068 0.1091 684